Enthalpies of homolysis (computed, isolated molecules, 298.15 K, from a machine-learned potential, ±0.6 kcal/mol)

**COC(=O)C1CC(C2CC2)CO1**

bond	radicals formed	enthalpy of homolysis (kcal/mol)
C-H	COC(=O)C1CC(C2[CH]C2)CO1 + hydrogen atom, [H]	109.1
C-H	COC(=O)C1CC([C]2CC2)CO1 + hydrogen atom, [H]	106.8
C-H	[CH2]OC(=O)C1CC(C2CC2)CO1 + hydrogen atom, [H]	99.4
C-O	methoxy radical, C[O] + O=[C]C1CC(C2CC2)CO1	99.3
C-H	COC(=O)C1[CH]C(C2CC2)CO1 + hydrogen atom, [H]	98.4
C-C	COC(=O)C1C[CH]CO1 + [CH]1CC1	97.1
C-H	COC(=O)C1C[C](C2CC2)CO1 + hydrogen atom, [H]	95.4
C-H	COC(=O)C1CC(C2CC2)[CH]O1 + hydrogen atom, [H]	95.1
C-O	methyl radical, [CH3] + [O]C(=O)C1CC(C2CC2)CO1	87.5
C-C	CO[C]=O + [CH]1CC(C2CC2)CO1	86.8
C-H	COC(=O)[C]1CC(C2CC2)CO1 + hydrogen atom, [H]	84.0

**CCc1cc(S(C)(=O)=O)cc(CN)n1**

bond	radicals formed	enthalpy of homolysis (kcal/mol)
C-H	CCc1[c]c(S(C)(=O)=O)cc(CN)n1 + hydrogen atom, [H]	114.7
C-H	CCc1cc(S(C)(=O)=O)[c]c(CN)n1 + hydrogen atom, [H]	114.7
C-H	[CH2]S(=O)(=O)c1cc(CC)nc(CN)c1 + hydrogen atom, [H]	104.4
C-H	[CH2]Cc1cc(S(C)(=O)=O)cc(CN)n1 + hydrogen atom, [H]	102.3
N-H	CCc1cc(S(C)(=O)=O)cc(C[NH])n1 + hydrogen atom, [H]	99.7
C-C	ethyl radical, [CH2]C + CS(=O)(=O)c1c[c]nc(CN)c1	99.5
C-C	CCc1cc(S(C)(=O)=O)c[c]n1 + [CH2]N	92.7
C-H	C[CH]c1cc(S(C)(=O)=O)cc(CN)n1 + hydrogen atom, [H]	87.6
C-S	CCc1c[c]cc(CN)n1 + C[S](=O)=O	80.5
C-C	methyl radical, [CH3] + [CH2]c1cc(S(C)(=O)=O)cc(CN)n1	79.1
C-H	CCc1cc(S(C)(=O)=O)cc([CH]N)n1 + hydrogen atom, [H]	75.3
C-N	[CH2]c1cc(S(C)(=O)=O)cc(CC)n1 + amino radical, [NH2]	75.0
C-S	CCc1cc([S](=O)=O)cc(CN)n1 + methyl radical, [CH3]	71.8